Computed reaction enthalpies from bond strengths (gas phase, 298.15 K, bond dissociation enthalpies in kcal/mol, ±0.5 kcal/mol)

CC(C)C(C)N=O + hydrogen chloride (Cl) -> CC(Cl)C(C)N=O + methane (C); broken C-C in CC(C)C(C)N=O 86.1, Cl-H in hydrogen chloride (Cl) 103.0; formed C-Cl in CC(Cl)C(C)N=O 81.8, C-H in methane (C) 104.7; ΔH 189.1 - 186.5 = 2.6 kcal/mol